# Heats of reaction, computed (isolated molecules, 298.15 K, ±1.2 kcal/mol)

reaction: reaction enthalpy (kcal/mol)
- c1ccc(COC2CCc3c2ccc2ncccc32)nc1 + nitric acid, O[N+](=O)[O-] = O=[N+]([O-])c1ccnc2ccc3c(c12)CCC3OCc1ccccn1 + water, O: -24.2
- c1ccc(COC2CCc3c2ccc2ncccc32)nc1 + chlorine, ClCl = Clc1cnc2ccc3c(c2c1)CCC3OCc1ccccn1 + hydrogen chloride, Cl: -28.8
- c1ccc(COC2CCc3c2ccc2ncccc32)nc1 + nitric acid, O[N+](=O)[O-] = O=[N+]([O-])c1cccc(COC2CCc3c2ccc2ncccc32)n1 + water, O: -31.9